Enthalpies of isomers of C6H12S (computed, isolated molecules, 298.15 K, ±0.7 kJ/mol)

isomer      enthalpy above the lowest of these (kJ/mol)
CCC/C=C/CS  0
CCC/C=C\CS  4